Calculated bonds broken and formed (gas phase, 298.15 K, bond dissociation enthalpies in kcal/mol, from a machine-learned potential, ±0.6 kcal/mol)

C=C(C)CNC(=O)CC(C)(C)C + C (methane) -> CC (ethane) + C=CCNC(=O)CC(C)(C)C; broken C-C in C=C(C)CNC(=O)CC(C)(C)C 100.9, C-H in C (methane) 104.7; formed C-C in CC (ethane) 90.0, C-H in C=CCNC(=O)CC(C)(C)C 108.9; ΔH 205.6 - 198.9 = 6.7 kcal/mol

CC(C)N1CCC(C=O)CC1=O + C (methane) -> CC(=O)C1CCN(C(C)C)C(=O)C1 + [H][H] (hydrogen); broken C-H in CC(C)N1CCC(C=O)CC1=O 89.7, C-H in C (methane) 104.7; formed C-C in CC(=O)C1CCN(C(C)C)C(=O)C1 84.8, H-H in [H][H] (hydrogen) 104.1; ΔH 194.4 - 188.9 = 5.5 kcal/mol

Nc1ccc(C(Br)CBr)cc1 + N (ammonia) -> NBr + CC(Br)c1ccc(N)cc1; broken Br-C in Nc1ccc(C(Br)CBr)cc1 68.6, N-H in N (ammonia) 107.2; formed Br-N in NBr 52.1, C-H in CC(Br)c1ccc(N)cc1 99.4; ΔH 175.8 - 151.5 = 24.3 kcal/mol

CN(C)c1cc(CN)ccn1 + F (hydrogen fluoride) -> NCc1ccnc(F)c1 + CNC (dimethylamine); broken C-N in CN(C)c1cc(CN)ccn1 96.0, F-H in F (hydrogen fluoride) 136.3; formed C-F in NCc1ccnc(F)c1 126.5, N-H in CNC (dimethylamine) 93.8; ΔH 232.3 - 220.3 = 12.0 kcal/mol